Computed positions (Å) and forces (eV/Å, ±0.009), distorted molecules. Atoms in the order of the SMILES, hydrogens last

**C#CC/C=C\C=C\C(=O)O**

Energy above the relaxed shape: 0.32 eV

| atom | x (Å) | y (Å) | z (Å) | Fx (eV/Å) | Fy (eV/Å) | Fz (eV/Å) |
| --- | --- | --- | --- | --- | --- | --- |
| C1 | -3.36 | -1.89 | 1.93 | 2.23 | 1.39 | -0.15 |
| C2 | -2.34 | -1.21 | 1.90 | -3.46 | -2.26 | 0.07 |
| C3 | -1.16 | -0.43 | 1.86 | 0.83 | 1.10 | -0.84 |
| C4 | 0.01 | -1.20 | 1.31 | -0.75 | -1.39 | 2.64 |
| C5 | 0.83 | -0.85 | 0.37 | 0.71 | 1.61 | -2.93 |
| C6 | 0.68 | 0.36 | -0.51 | 0.88 | -1.89 | 1.26 |
| C7 | 1.52 | 0.64 | -1.51 | 0.54 | -0.51 | 0.07 |
| C8 | 1.34 | 1.89 | -2.27 | 2.13 | -2.52 | -0.62 |
| O9 | 0.49 | 2.68 | -2.10 | -2.19 | 2.34 | 0.41 |
| O10 | 2.27 | 1.99 | -3.25 | -0.21 | 0.63 | -0.15 |
| H11 | -4.22 | -2.51 | 1.90 | -0.12 | -0.03 | 0.06 |
| H12 | -1.35 | 0.49 | 1.28 | 0.10 | -0.33 | 0.07 |
| H13 | -0.94 | -0.08 | 2.85 | 0.31 | 0.11 | 0.62 |
| H14 | 0.22 | -2.14 | 1.89 | -0.27 | 0.92 | -0.73 |
| H15 | 1.63 | -1.51 | 0.08 | 0.27 | -0.14 | 0.10 |
| H16 | -0.09 | 1.03 | -0.28 | -0.87 | 0.84 | 0.08 |
| H17 | 2.35 | -0.03 | -1.76 | -0.37 | 0.43 | 0.01 |
| H18 | 2.05 | 2.82 | -3.70 | 0.24 | -0.29 | 0.02 |

**O=[N+]([O-])[C@@H](Br)C[C@@H]1CO1**

Energy above the relaxed shape: 0.98 eV

| atom | x (Å) | y (Å) | z (Å) | Fx (eV/Å) | Fy (eV/Å) | Fz (eV/Å) |
| --- | --- | --- | --- | --- | --- | --- |
| O1 | -2.65 | -0.31 | -1.33 | -2.04 | -1.59 | -4.55 |
| N2 | -2.08 | 0.07 | -0.40 | 0.56 | 0.82 | 4.53 |
| O3 | -2.47 | -0.14 | 0.76 | 0.80 | 0.30 | -0.03 |
| C4 | -0.88 | 0.91 | -0.61 | -1.17 | 1.41 | -1.54 |
| Br5 | -1.55 | 2.76 | -0.57 | 0.12 | -0.19 | -0.01 |
| C6 | 0.14 | 0.69 | 0.35 | 1.82 | -1.27 | 4.69 |
| C7 | 0.63 | -0.80 | 0.31 | 1.90 | 5.73 | -0.08 |
| C8 | 2.07 | -1.03 | 0.37 | 1.75 | -1.61 | 2.80 |
| O9 | 1.38 | -1.07 | -0.80 | 0.33 | -0.61 | -3.82 |
| H10 | -0.59 | 0.74 | -1.64 | 0.04 | -0.08 | 0.01 |
| H11 | 0.99 | 1.40 | 0.29 | -0.37 | -0.55 | -0.60 |
| H12 | -0.20 | 0.85 | 1.46 | 0.06 | -0.18 | -2.09 |
| H13 | -0.02 | -1.51 | 0.53 | -2.96 | -3.14 | 1.40 |
| H14 | 2.40 | -2.01 | 0.78 | -0.29 | 0.56 | -0.51 |
| H15 | 2.84 | -0.28 | 0.54 | -0.55 | 0.41 | -0.21 |

**Br[C@H]1CC[C@@H](c2ccncc2)CC1**

Energy above the relaxed shape: 1.86 eV

| atom | x (Å) | y (Å) | z (Å) | Fx (eV/Å) | Fy (eV/Å) | Fz (eV/Å) |
| --- | --- | --- | --- | --- | --- | --- |
| Br1 | 0.53 | 2.82 | -2.40 | 0.02 | -0.22 | -0.15 |
| C2 | 0.70 | 0.85 | -2.75 | -3.09 | 0.94 | -1.88 |
| C3 | 1.72 | 0.32 | -1.89 | 4.01 | -2.15 | -0.44 |
| C4 | 1.43 | 0.27 | -0.45 | -1.53 | 0.73 | 2.28 |
| C5 | 0.05 | -0.50 | -0.16 | 1.60 | 1.32 | -0.90 |
| C6 | -0.28 | -0.48 | 1.26 | -0.56 | -2.31 | 3.80 |
| C7 | -0.53 | 0.70 | 2.00 | -0.29 | -1.41 | 0.61 |
| C8 | -0.89 | 0.71 | 3.34 | 1.38 | -7.42 | -2.47 |
| N9 | -0.96 | -0.54 | 3.98 | -1.02 | 4.31 | 2.03 |
| C10 | -0.75 | -1.65 | 3.39 | 0.68 | -3.08 | -1.73 |
| C11 | -0.39 | -1.76 | 2.05 | -0.13 | 5.55 | -1.36 |
| C12 | -1.07 | 0.10 | -0.99 | 4.30 | 3.07 | -1.96 |
| C13 | -0.73 | 0.22 | -2.50 | 2.79 | -2.93 | 1.35 |
| H14 | 0.96 | 0.81 | -3.84 | -0.26 | 0.04 | 1.14 |
| H15 | 1.95 | -0.75 | -2.21 | -0.49 | 1.06 | 0.04 |
| H16 | 2.72 | 0.83 | -2.12 | -1.18 | -0.39 | 0.44 |
| H17 | 1.32 | 1.33 | -0.06 | 0.13 | -1.12 | -0.25 |
| H18 | 2.19 | -0.24 | 0.15 | -0.15 | 0.36 | -0.49 |
| H19 | 0.27 | -1.51 | -0.44 | -0.17 | -0.83 | -0.41 |
| H20 | -0.46 | 1.64 | 1.56 | 0.20 | 1.72 | -1.25 |
| H21 | -1.06 | 1.51 | 3.88 | -0.76 | 3.38 | 2.32 |
| H22 | -0.83 | -2.65 | 3.91 | -0.04 | 1.34 | 0.11 |
| H23 | -0.20 | -2.64 | 1.57 | 0.35 | -2.12 | -0.96 |
| H24 | -1.92 | -0.36 | -0.84 | -4.39 | -2.70 | 0.55 |
| H25 | -1.23 | 1.11 | -0.68 | -0.08 | 0.84 | 0.66 |
| H26 | -1.47 | 0.68 | -3.08 | -0.97 | 0.56 | -0.71 |
| H27 | -0.59 | -0.89 | -2.78 | -0.32 | 1.46 | -0.38 |

**CC(=O)Nc1nccc(-c2ccco2)n1**

Energy above the relaxed shape: 6.70 eV

| atom | x (Å) | y (Å) | z (Å) | Fx (eV/Å) | Fy (eV/Å) | Fz (eV/Å) |
| --- | --- | --- | --- | --- | --- | --- |
| C1 | -0.35 | 1.42 | -2.57 | -2.02 | -0.20 | -3.26 |
| C2 | -0.47 | 2.83 | -2.08 | 6.99 | -36.14 | 19.35 |
| O3 | -0.66 | 3.69 | -2.51 | -7.26 | 34.25 | -17.89 |
| N4 | -0.40 | 2.77 | -0.56 | -0.68 | 2.55 | -3.19 |
| C5 | -0.20 | 1.89 | 0.40 | 0.37 | -3.06 | 0.41 |
| N6 | -0.12 | 2.38 | 1.59 | 0.00 | 1.56 | 1.62 |
| C7 | 0.04 | 1.56 | 2.64 | 0.25 | -4.81 | -3.30 |
| C8 | 0.19 | 0.16 | 2.41 | 0.16 | 0.85 | -0.45 |
| C9 | 0.17 | -0.30 | 0.97 | -0.20 | -0.78 | 9.04 |
| C10 | 0.20 | -1.70 | 0.74 | 0.26 | 0.46 | -1.32 |
| C11 | 0.22 | -2.23 | -0.47 | -0.50 | -0.93 | -3.26 |
| C12 | 0.40 | -3.64 | -0.19 | -0.08 | -2.09 | -9.25 |
| C13 | 0.53 | -3.91 | 1.01 | -0.38 | 3.83 | 7.20 |
| O14 | 0.34 | -2.58 | 1.68 | 0.87 | -2.33 | 2.04 |
| N15 | -0.12 | 0.50 | 0.10 | -0.91 | 5.66 | -5.08 |
| H16 | -1.11 | 0.64 | -2.26 | 0.84 | 1.55 | -0.18 |
| H17 | 0.58 | 1.00 | -2.52 | 2.24 | -0.78 | 1.19 |
| H18 | -0.37 | 1.58 | -3.67 | -0.74 | -0.43 | 0.06 |
| H19 | -0.64 | 3.75 | -0.43 | 0.34 | -0.42 | 1.87 |
| H20 | 0.00 | 1.89 | 3.60 | -0.08 | 1.44 | 2.48 |
| H21 | 0.24 | -0.53 | 3.29 | 0.17 | 0.52 | -1.09 |
| H22 | 0.06 | -1.68 | -1.46 | 0.43 | -1.15 | 1.83 |
| H23 | 0.49 | -4.53 | -0.92 | -0.23 | 1.94 | 0.73 |
| H24 | 0.74 | -4.59 | 1.77 | 0.16 | -1.47 | 0.46 |

**COC(=O)/C=N\CCC(=O)O**

Energy above the relaxed shape: 4.84 eV

| atom | x (Å) | y (Å) | z (Å) | Fx (eV/Å) | Fy (eV/Å) | Fz (eV/Å) |
| --- | --- | --- | --- | --- | --- | --- |
| C1 | 3.48 | -0.13 | -1.83 | -0.96 | -5.05 | 3.84 |
| O2 | 2.24 | 0.38 | -1.85 | -4.36 | 0.83 | -0.59 |
| C3 | 1.23 | -0.36 | -1.38 | -2.08 | -3.56 | 3.89 |
| O4 | 1.28 | -1.47 | -0.66 | 0.91 | 4.82 | -3.93 |
| C5 | -0.12 | 0.38 | -1.51 | -2.68 | -3.05 | 5.43 |
| N6 | -1.25 | 0.32 | -0.68 | 3.61 | -1.74 | -3.46 |
| C7 | -1.42 | -0.85 | 0.30 | 8.40 | -0.99 | -5.89 |
| C8 | -2.03 | -0.40 | 1.35 | -11.41 | 6.03 | 8.02 |
| C9 | -1.61 | 0.94 | 2.17 | 7.53 | -4.57 | -5.08 |
| O10 | -0.37 | 1.21 | 2.07 | -3.56 | -0.04 | 0.87 |
| O11 | -2.44 | 1.60 | 2.81 | -2.48 | 1.93 | 2.20 |
| H12 | 4.09 | 0.50 | -2.23 | 3.52 | 3.42 | -1.82 |
| H13 | 3.50 | -1.08 | -2.28 | 0.12 | -0.99 | -1.23 |
| H14 | 3.64 | -0.45 | -0.79 | 0.96 | 0.68 | 0.06 |
| H15 | -0.09 | 1.21 | -2.07 | 0.03 | 2.87 | -2.10 |
| H16 | -1.68 | -1.84 | -0.02 | -0.97 | -0.20 | -1.13 |
| H17 | -0.40 | -1.09 | 0.62 | 0.49 | 0.00 | -0.21 |
| H18 | -2.43 | -1.12 | 2.11 | 0.68 | 0.33 | -0.67 |
| H19 | -3.19 | 0.01 | 0.83 | 2.59 | -0.91 | 1.73 |
| H20 | -1.89 | 2.26 | 3.26 | -0.35 | 0.19 | 0.07 |

**COC(=O)C[C@@H](C=O)c1ccco1**

Energy above the relaxed shape: 6.19 eV

| atom | x (Å) | y (Å) | z (Å) | Fx (eV/Å) | Fy (eV/Å) | Fz (eV/Å) |
| --- | --- | --- | --- | --- | --- | --- |
| C1 | 1.56 | -1.62 | 2.95 | 7.28 | 2.70 | 2.16 |
| O2 | 1.56 | -0.46 | 2.23 | -3.76 | 2.76 | -1.98 |
| C3 | 0.27 | -0.25 | 1.66 | -1.09 | -5.97 | 0.74 |
| O4 | -0.61 | -1.17 | 1.66 | 3.24 | 2.64 | 0.77 |
| C5 | -0.01 | 0.96 | 0.98 | 12.16 | 4.65 | 8.58 |
| C6 | -0.93 | 0.91 | 0.10 | -9.80 | 2.76 | -10.60 |
| C7 | -1.52 | 2.36 | -0.42 | 3.48 | -3.34 | 3.97 |
| O8 | -1.10 | 3.29 | 0.16 | 0.37 | 3.28 | 0.62 |
| C9 | -0.49 | 0.37 | -1.18 | -2.30 | -6.15 | -3.35 |
| C10 | -0.96 | -0.86 | -1.74 | 3.60 | 2.41 | -2.02 |
| C11 | -0.21 | -1.12 | -3.05 | -1.83 | 15.26 | 11.86 |
| C12 | 0.53 | 0.02 | -3.15 | 0.99 | 2.14 | -0.57 |
| O13 | 0.33 | 0.94 | -2.07 | 0.95 | -0.33 | -1.03 |
| H14 | 2.69 | -1.57 | 3.38 | -2.48 | -0.48 | -0.57 |
| H15 | 1.54 | -2.41 | 2.40 | -0.34 | -4.75 | -3.64 |
| H16 | 0.95 | -1.74 | 3.71 | -3.12 | 0.28 | 3.34 |
| H17 | -0.07 | 1.71 | 1.81 | -0.65 | -0.26 | -0.64 |
| H18 | 1.06 | 1.39 | 0.57 | -2.43 | -1.07 | 0.54 |
| H19 | -1.90 | 0.50 | 0.32 | 0.07 | -0.97 | 0.52 |
| H20 | -2.23 | 2.34 | -1.14 | -2.52 | -0.03 | -2.77 |
| H21 | -1.50 | -1.62 | -1.32 | -1.59 | -1.46 | 1.48 |
| H22 | -0.10 | -1.81 | -3.55 | 1.30 | -12.69 | -9.03 |
| H23 | 1.25 | 0.50 | -3.93 | -1.53 | -1.36 | 1.63 |

**C=C(C)/C=C/S(C)(=O)=O**

Energy above the relaxed shape: 0.55 eV

| atom | x (Å) | y (Å) | z (Å) | Fx (eV/Å) | Fy (eV/Å) | Fz (eV/Å) |
| --- | --- | --- | --- | --- | --- | --- |
| C1 | -2.83 | 0.00 | 1.06 | -0.01 | 0.01 | 0.00 |
| C2 | -1.59 | -0.48 | 0.86 | 0.00 | -0.01 | -0.01 |
| C3 | -1.04 | -1.63 | 1.64 | 0.00 | 0.01 | 0.01 |
| C4 | -0.76 | 0.14 | -0.16 | 0.00 | -0.05 | 0.06 |
| C5 | 0.49 | -0.24 | -0.46 | -0.12 | 0.18 | 0.05 |
| S6 | 1.36 | 0.54 | -1.77 | -4.26 | 7.42 | 5.68 |
| C7 | 2.66 | 1.40 | -0.94 | -0.16 | 0.16 | 0.12 |
| O8 | 1.91 | -0.41 | -2.50 | 4.48 | -7.74 | -6.11 |
| O9 | 0.51 | 1.52 | -2.37 | -0.01 | 0.03 | 0.13 |
| H10 | -3.20 | 0.83 | 0.48 | 0.00 | -0.01 | 0.01 |
| H11 | -3.48 | -0.42 | 1.81 | -0.01 | 0.00 | 0.01 |
| H12 | -0.13 | -1.33 | 2.18 | -0.01 | 0.00 | -0.01 |
| H13 | -1.77 | -1.98 | 2.37 | 0.00 | 0.00 | -0.01 |
| H14 | -0.77 | -2.45 | 0.99 | 0.00 | 0.00 | 0.00 |
| H15 | -1.18 | 0.97 | -0.73 | 0.01 | 0.01 | 0.01 |
| H16 | 1.01 | -1.06 | 0.01 | 0.00 | -0.02 | 0.03 |
| H17 | 3.26 | 1.86 | -1.72 | 0.00 | 0.01 | 0.00 |
| H18 | 2.23 | 2.15 | -0.29 | 0.08 | 0.01 | 0.01 |
| H19 | 3.26 | 0.68 | -0.38 | 0.01 | 0.00 | 0.02 |

**C=C(C)C/C(=N/C)C(F)F**

Energy above the relaxed shape: 3.63 eV

| atom | x (Å) | y (Å) | z (Å) | Fx (eV/Å) | Fy (eV/Å) | Fz (eV/Å) |
| --- | --- | --- | --- | --- | --- | --- |
| C1 | -2.31 | 0.71 | -1.50 | 3.99 | -2.34 | 2.78 |
| C2 | -1.33 | -0.14 | -0.89 | -4.06 | 0.09 | -3.41 |
| C3 | -1.82 | -1.58 | -0.28 | -2.09 | 9.76 | 1.93 |
| C4 | 0.10 | 0.10 | -1.28 | -0.56 | -3.07 | -4.10 |
| C5 | 0.91 | 0.17 | -0.17 | 4.95 | -0.19 | 8.23 |
| N6 | 1.89 | -0.66 | 0.31 | -3.89 | 2.02 | -5.25 |
| C7 | 2.54 | -0.58 | 1.55 | -5.14 | -4.74 | -0.35 |
| C8 | 0.61 | 1.37 | 0.85 | 2.60 | -0.24 | 0.41 |
| F9 | 0.30 | 2.51 | 0.15 | -1.30 | -0.72 | 0.68 |
| F10 | -0.14 | 1.06 | 1.99 | -0.88 | 0.42 | -1.86 |
| H11 | -3.31 | 0.51 | -1.27 | -1.50 | -0.09 | -0.06 |
| H12 | -1.99 | 1.66 | -1.85 | -0.07 | 0.40 | -0.43 |
| H13 | -1.45 | -2.31 | -0.74 | 2.79 | -6.14 | -4.19 |
| H14 | -1.30 | -1.42 | 0.61 | -0.01 | -0.80 | 2.29 |
| H15 | -2.90 | -1.45 | -0.26 | 0.34 | -0.69 | 0.44 |
| H16 | 0.48 | -0.81 | -1.94 | -0.81 | 1.61 | 1.15 |
| H17 | 0.17 | 0.98 | -1.91 | -0.04 | 0.29 | 0.05 |
| H18 | 3.42 | -0.22 | 1.46 | 6.25 | 3.06 | -0.60 |
| H19 | 1.93 | -0.14 | 2.26 | -0.73 | 0.79 | 2.04 |
| H20 | 2.70 | -1.67 | 1.71 | -0.05 | 0.79 | 0.93 |
| H21 | 1.52 | 1.67 | 1.38 | 0.23 | -0.22 | -0.68 |